Vibrations of CC[SiH2]CC#N, C4H9NSi, computed (gas phase, harmonic)

Harmonic vibrations (cm^-1): 39, 91, 119, 184, 218, 292, 364, 461, 518, 619, 657, 694, 743, 807, 883, 956, 966, 988, 999, 1051, 1178, 1189, 1270, 1279, 1420, 1446, 1457, 1508, 1519, 2243, 2258, 2286, 3034, 3037, 3062, 3079, 3108, 3114, 3116
Zero-point energy: 74.7 kcal/mol
Entropy at 298.15 K (vibrations below 60 cm^-1 counted as 60): 373.7 J/(mol K)
Rotational constants (GHz): 3.745, 1.931, 1.535